Computed isomers (gas phase, 298.15 K)

**C5H10N4O (±0.8 kJ/mol)**

| isomer | relative enthalpy (kJ/mol) |
| --- | --- |
| [N-]=[N+]=N[C@@H]1C[C@@H](CN)CO1 | 0.0 |
| [N-]=[N+]=N[C@@H]1C[C@H](CN)CO1 | 0.5 |

**C10H14N2O2 (±3 kJ/mol)**

| isomer | relative enthalpy (kJ/mol) |
| --- | --- |
| CC(C)c1cc(C(N)=O)cc(CO)n1 | 0.0 |
| CC(=O)Oc1ncc(C(C)(C)C)cn1 | 26.8 |
| CC(=O)Oc1cnc(C(C)(C)C)nc1 | 40.5 |
| CN(C)[C@@H](O)NC(=O)c1ccccc1 | 43.8 |
| C[C@@H](N)C(=O)NCOc1ccccc1 | 45.1 |
| O=C(O)[C@@H]1CCNCCc2c[nH]cc21 | 54.3 |
| COC(=O)c1ncc(C(C)(C)C)cn1 | 70.8 |
| COCC(=O)Nc1cccc(CN)c1 | 82.2 |
| O=C(NC1CCCCC1)c1cnoc1 | 144.6 |
| COC(=O)[C@@]12CC[C@H](C#N)N[C@@H]1CC2 | 144.8 |
| COc1ccc(COC(=N)CN)cc1 | 145.3 |
| COCC/C(=N\O)c1ccc(N)cc1 | 243.9 |

**C13H19F3N4O2S (±1.4 kJ/mol)**

| isomer | relative enthalpy (kJ/mol) |
| --- | --- |
| OC[C@@H]1CC[C@@H]2[C@@H](C1)C[C@H](Nc1nnsn1)C[C@@H]2OC(F)(F)F | 0.0 |
| OC[C@@H]1CC[C@@H]2[C@H](C1)C[C@H](Nc1nnsn1)C[C@H]2OC(F)(F)F | 9.9 |
| OC[C@@H]1CC[C@@H]2[C@H](C1)C[C@H](Nc1nnsn1)C[C@@H]2OC(F)(F)F | 10.2 |
| OC[C@@H]1CC[C@@H]2[C@H](C1)C[C@@H](Nc1nnsn1)C[C@H]2OC(F)(F)F | 32.0 |

**C11H20FNO (±1 kJ/mol)**

| isomer | relative enthalpy (kJ/mol) |
| --- | --- |
| CC(=O)N[C@@H]1C[C@H](F)CC[C@@H]1C(C)C | 0.0 |
| CC(=O)N[C@@H]1C[C@H](F)CC[C@H]1C(C)C | 3.8 |
| CC(=O)N[C@@H]1C[C@@H](F)CC[C@H]1C(C)C | 5.1 |
| CC(=O)N[C@@H]1C[C@@H](F)CC[C@@H]1C(C)C | 8.5 |